Proton affinities, calculated (gas phase, 298.15 K, from a machine-learned potential, ±0.5 kcal/mol)

**CC1CCCC1Cc1ccccn1**

ion formed: atom; proton affinity (kcal/mol)
CC1CCCC1Cc1cccc[nH+]1: N; 230.1

**CC1CCCCC(C=O)C1**

CC1CCCCC(C=[OH+])C1: O; 194.6

**CC1CCCCC2OC12**

CC1CCCCC2[OH+]C12: O; 200.9